# Enthalpies of isomers (computed, gas phase, 298.15 K, machine-learned potential, ±0.009 eV)

## C7H10N4O3

isomer                    enthalpy above the lowest of these (eV)
CN(C)CC(=O)c1nnoc1/C=N\O  0.092
CN(C)CC(=O)c1nnoc1/C=N/O  0.000

## C4H7NO2

isomer         enthalpy above the lowest of these (eV)
N/C=C/CC(=O)O  0.094
N/C=C\CC(=O)O  0.000